**Enthalpies of isomers, computed (isolated molecules, 298.15 K)**

C8H14O (±0.19 kcal/mol)

isomer                    enthalpy above the lowest of these (kcal/mol)
C=C[C@@H]1CCC[C@H](O)C1   0.0
C=C[C@@H]1CCC[C@@H](O)C1  0.4

C12H13FO (±0.2 kcal/mol)

isomer                     enthalpy above the lowest of these (kcal/mol)
O/C(=C\c1ccc(F)cc1)CC1CC1  0.0
O/C(=C/c1ccc(F)cc1)CC1CC1  2.2

C6H11ClN2O3 (±0.5 kcal/mol)

isomer                            enthalpy above the lowest of these (kcal/mol)
N[C@@H](CCl)C(=O)NCCC(=O)O        0.0
C[C@@]1(Cl)OC[C@@H](CO)N1C(N)=O   11.4
CC(=O)N[C@@H](CCCl)C[N+](=O)[O-]  73.0

C16H31N3 (±0.8 kcal/mol)

isomer                                              enthalpy above the lowest of these (kcal/mol)
NC[C@@H]1CCCC[C@@H](CN[C@@H]2CC[C@H]3CCC[C@H]32)N1  0.0
C1CC[C@@H](C[C@@]23CCCC[C@@H]2CCCN3)NCNC1           2.2

C13H14O4 (±0.3 kcal/mol)

isomer                          enthalpy above the lowest of these (kcal/mol)
COC(=O)c1cccc(/C=C/COC(C)=O)c1  0.0
COC(=O)c1cccc(/C=C\COC(C)=O)c1  1.7

C6H9O2PS2 (±0.5 kcal/mol)

isomer                    enthalpy above the lowest of these (kcal/mol)
CS(=O)(=O)C[P@@H]c1cccs1  0.0
CS(=O)(=O)[P@@H]Cc1cccs1  0.8

C13H10 (±0.2 kcal/mol)

isomer                  enthalpy above the lowest of these (kcal/mol)
C#Cc1cccc(/C=C/C#CC)c1  0.0
C#Cc1cccc(/C=C\C#CC)c1  0.2

C7H4BrN (±0.4 kcal/mol)

isomer           enthalpy above the lowest of these (kcal/mol)
N#Cc1ccc(Br)cc1  0.0
N#Cc1cccc(Br)c1  0.4
C#Cc1ncccc1Br    40.6